Conformers (computed, gas phase, atoms numbered as in the SMILES, hydrogens last, ±0.004 eV)

C#C/C(=C\C(C)=O)C1CC1:

conformer	shape	energy above the lowest (eV)
1	C3-C4-C5-C6 1°; C2-C3-C8-C9 145°	0.000
2	C3-C4-C5-C6 -172°; C2-C3-C8-C9 -88°	0.062

C#C/C(=C\C1CCC1)C1CC1:

conformer	shape	energy above the lowest (eV)
1	C3-C4-C5-C6 -127°; C2-C3-C9-C10 153°	0.000
2	C3-C4-C5-C6 -133°; C2-C3-C9-C10 81°	0.048

C#C/C(=C/CC)C1CC1:

conformer	shape	energy above the lowest (eV)
1	C3-C4-C5-C6 -119°; C2-C3-C7-C8 -50°	0.000
2	C3-C4-C5-C6 -119°; C2-C3-C7-C8 118°	0.010
3	C3-C4-C5-C6 115°; C2-C3-C7-C8 -102°	0.011
4	C3-C4-C5-C6 -110°; C2-C3-C7-C8 -149°	0.116

C#C/C(=C/N(C)C)C1CC1:

conformer	shape	energy above the lowest (eV)
1	C3-C4-N5-C6 180°; C2-C3-C8-C9 -57°	0.000
2	C3-C4-N5-C6 -133°; C2-C3-C8-C9 158°	0.206

C#C/C(=C\OC(C)=O)C1CC1:

conformer	shape	energy above the lowest (eV)
1	C3-C4-O5-C6 -180°; C4-O5-C6-C7 -179°; C2-C3-C9-C10 36°	0.000
2	C3-C4-O5-C6 176°; C4-O5-C6-C7 178°; C2-C3-C9-C10 -82°	0.051
3	C3-C4-O5-C6 -77°; C4-O5-C6-C7 -8°; C2-C3-C9-C10 -81°	0.348
4	C3-C4-O5-C6 113°; C4-O5-C6-C7 -9°; C2-C3-C9-C10 -78°	0.371

C#C/C(=C/Oc1ccccc1)C1CC1:

conformer	shape	energy above the lowest (eV)
1	C3-C4-O5-C6 153°; C4-O5-C6-C7 -29°; C2-C3-C12-C13 33°	0.000
2	C3-C4-O5-C6 149°; C4-O5-C6-C7 153°; C2-C3-C12-C13 61°	0.100
3	C3-C4-O5-C6 -157°; C4-O5-C6-C7 31°; C2-C3-C12-C13 -58°	0.100
4	C3-C4-O5-C6 -151°; C4-O5-C6-C7 27°; C2-C3-C12-C13 -148°	0.116